Isomers, computed (isolated molecules, 298.15 K):

C7H16O (±0.4 kcal/mol):

{"isomer": "CCC[C@H](C)CCO", "relative_enthalpy_kcal_per_mol": 5.9}
{"isomer": "CO[C@H](C)CC(C)C", "relative_enthalpy_kcal_per_mol": 11.1}
{"isomer": "CC[C@H](O)C(C)(C)C", "relative_enthalpy_kcal_per_mol": 0.0}
{"isomer": "C[C@H](O)CC(C)(C)C", "relative_enthalpy_kcal_per_mol": 0.2}
{"isomer": "CCC[C@H](C)COC", "relative_enthalpy_kcal_per_mol": 14.4}

C8H11F3O2 (±0.6 kcal/mol):

{"isomer": "O=C(OC(F)(F)F)C1CCCCC1", "relative_enthalpy_kcal_per_mol": 7.5}
{"isomer": "O=C(O)C[C@H]1CC[C@@H](C(F)(F)F)C1", "relative_enthalpy_kcal_per_mol": 0.0}
{"isomer": "O=C(CC(F)(F)F)OCC1CCC1", "relative_enthalpy_kcal_per_mol": 33.9}
{"isomer": "CC(C)(C)C(=O)CC(=O)C(F)(F)F", "relative_enthalpy_kcal_per_mol": 29.5}
{"isomer": "C=C(CO/C=C\\CC)OC(F)(F)F", "relative_enthalpy_kcal_per_mol": 61.2}

C11H9F3O (±0.2 kcal/mol):

{"isomer": "C=C(/C=C/OC(F)(F)F)c1ccccc1", "relative_enthalpy_kcal_per_mol": 0.0}
{"isomer": "C=C(/C=C\\OC(F)(F)F)c1ccccc1", "relative_enthalpy_kcal_per_mol": 1.5}

C13H16N4O4S (±0.3 kcal/mol):

{"isomer": "C[C@H]1CC[C@](C(=O)OCO)(C(/C=N\\O)=N\\c2cnccn2)S1", "relative_enthalpy_kcal_per_mol": 2.8}
{"isomer": "C[C@H]1CC[C@](C(=O)OCO)(C(/C=N\\O)=N/c2cnccn2)S1", "relative_enthalpy_kcal_per_mol": 2.0}
{"isomer": "C[C@H]1CC[C@](C(=O)OCO)(C(/C=N/O)=N\\c2cnccn2)S1", "relative_enthalpy_kcal_per_mol": 1.2}
{"isomer": "C[C@H]1CC[C@@](C(=O)OCO)(C(/C=N/O)=N/c2cnccn2)S1", "relative_enthalpy_kcal_per_mol": 0.0}

C2H8S2Si (±0.2 kcal/mol):

{"isomer": "CSSC[SiH3]", "relative_enthalpy_kcal_per_mol": 0.0}
{"isomer": "[SiH3]CSCS", "relative_enthalpy_kcal_per_mol": 5.4}

C10H13NO (±0.5 kcal/mol):

{"isomer": "NC/C=C(/c1ccco1)C1CC1", "relative_enthalpy_kcal_per_mol": 0.0}
{"isomer": "CN(C)CC=C=Cc1ccco1", "relative_enthalpy_kcal_per_mol": 15.3}

C16H21N3O3S (±0.3 kcal/mol):

{"isomer": "CC[C@H]1[C@H]2CC[C@@H](S(=O)(=O)c3cccnc3)[C@H]2[C@@]1(N)[C@H](O)C#N", "relative_enthalpy_kcal_per_mol": 0.0}
{"isomer": "CC[C@H]1[C@H]2CC[C@@H](S(=O)(=O)c3cccnc3)[C@@H]2[C@]1(N)[C@H](O)C#N", "relative_enthalpy_kcal_per_mol": 9.8}
{"isomer": "CC[C@H]1[C@H]2CC[C@H](S(=O)(=O)c3cccnc3)[C@@H]2[C@@]1(N)[C@H](O)C#N", "relative_enthalpy_kcal_per_mol": 12.3}
{"isomer": "CC[C@H]1[C@H]2CC[C@@H](S(=O)(=O)c3cccnc3)[C@@H]2[C@@]1(N)[C@H](O)C#N", "relative_enthalpy_kcal_per_mol": 9.6}

C14H12N4O2S2 (±0.9 kcal/mol):

{"isomer": "C#Cc1cc(NC(C)=O)cc(SCC(=O)n2cncn2)c1S", "relative_enthalpy_kcal_per_mol": 9.4}
{"isomer": "O=C(Nc1scc2c1CCN2)n1ccc(Oc2cncs2)c1", "relative_enthalpy_kcal_per_mol": 9.8}
{"isomer": "O=S(=O)(c1cncnc1)c1ccccc1CNc1ccsn1", "relative_enthalpy_kcal_per_mol": 0.0}